## Computed reaction enthalpies from bond strengths (isolated molecules, 298.15 K, bond dissociation enthalpies in kcal/mol, ±0.5 kcal/mol)

COCC(=O)NCN(C)C + ammonia, N -> CN(C)N + CNC(=O)COC; broken N-C in COCC(=O)NCN(C)C 75.6, N-H in ammonia, N 107.2; formed N-N in CN(C)N 62.4, C-H in CNC(=O)COC 93.4; ΔH 182.8 - 155.8 = 27.0 kcal/mol

COc1cccc(C(=O)NCC(C)C)c1 + water, O -> CC(C)CNC(=O)c1cccc(O)c1 + methanol, CO; broken C-O in COc1cccc(C(=O)NCC(C)C)c1 102.6, O-H in water, O 118.6; formed C-O in CC(C)CNC(=O)c1cccc(O)c1 112.1, O-H in methanol, CO 104.7; ΔH 221.2 - 216.8 = 4.4 kcal/mol

CC#CCC(C)C + methane, C -> ethane, CC + C#CCC(C)C; broken C-C in CC#CCC(C)C 125.0, C-H in methane, C 104.7; formed C-C in ethane, CC 90.0, C-H in C#CCC(C)C 133.2; ΔH 229.7 - 223.2 = 6.5 kcal/mol